# Calculated bonds broken and formed (gas phase, 298.15 K, bond dissociation enthalpies in kJ/mol, ±2 kJ/mol)

Cc1cc(-c2ccco2)no1 + chloromethane (CCl) -> ethane (CC) + Clc1cc(-c2ccco2)no1
Broken: C-C in Cc1cc(-c2ccco2)no1 472.5, C-Cl in chloromethane (CCl) 349.7
Formed: C-C in ethane (CC) 376.5, C-Cl in Clc1cc(-c2ccco2)no1 416.7
ΔH = 822.2 - 793.2 = 29.0 kJ/mol

COP(=O)(OC)OCC#N + methane (C) -> CCOP(=O)(OC)OC + hydrogen cyanide (C#N)
Broken: C-C in COP(=O)(OC)OCC#N 480.4, C-H in methane (C) 438.0
Formed: C-C in CCOP(=O)(OC)OC 381.3, C-H in hydrogen cyanide (C#N) 528.3
ΔH = 918.4 - 909.6 = 8.8 kJ/mol

CCCCCCOC + chlorine (ClCl) -> COCCCCCCCl + hydrogen chloride (Cl)
Broken: C-H in CCCCCCOC 421.5, Cl-Cl in chlorine (ClCl) 242.0
Formed: C-Cl in COCCCCCCCl 354.9, H-Cl in hydrogen chloride (Cl) 431.1
ΔH = 663.5 - 786.0 = -122.5 kJ/mol

COC(C)OC(=O)c1nncs1 + hydrogen chloride (Cl) -> COC(C)Cl + O=C(O)c1nncs1
Broken: C-O in COC(C)OC(=O)c1nncs1 394.9, Cl-H in hydrogen chloride (Cl) 431.1
Formed: C-Cl in COC(C)Cl 354.7, O-H in O=C(O)c1nncs1 474.2
ΔH = 826.0 - 828.9 = -2.9 kJ/mol

CCc1cccc(CCO)c1 + hydrogen peroxide (OO) -> CCc1ccc(O)c(CCO)c1 + water (O)
Broken: C-H in CCc1cccc(CCO)c1 472.1, O-O in hydrogen peroxide (OO) 209.5
Formed: C-O in CCc1ccc(O)c(CCO)c1 474.7, H-O in water (O) 496.4
ΔH = 681.6 - 971.1 = -289.5 kJ/mol